# Computed bonds broken and formed (gas phase, 298.15 K, bond dissociation enthalpies in kcal/mol, machine-learned potential, ±0.4 kcal/mol)

O=NOCCBr + O (water) -> O=NO + OCCBr
Broken: N-O in O=NOCCBr 41.0, O-H in O (water) 118.6
Formed: N-O in O=NO 49.6, O-H in OCCBr 106.6
ΔH = 159.6 - 156.2 = 3.4 kcal/mol